**Proton affinities (calculated, gas phase, 298.15 K, ±2 kJ/mol)**

**COc1ccc(C(O)Cl)cc1**

{"ion_formed": "C[OH+]c1ccc(C(O)Cl)cc1", "atom": "O", "proton_affinity_kj_per_mol": 780}

**CCC1CCCC(C(N)=O)O1**

{"ion_formed": "CCC1CCCC(C(N)=[OH+])O1", "atom": "O", "proton_affinity_kj_per_mol": 894}
{"ion_formed": "CCC1CCCC(C(N)=O)[OH+]1", "atom": "O", "proton_affinity_kj_per_mol": 867}

**N#Cc1nc2ccc(CO)cc2[nH]1**

{"ion_formed": "N#Cc1[nH]c2cc(CO)ccc2[nH+]1", "atom": "N", "proton_affinity_kj_per_mol": 910}
{"ion_formed": "[NH+]#Cc1nc2ccc(CO)cc2[nH]1", "atom": "N", "proton_affinity_kj_per_mol": 801}
{"ion_formed": "N#Cc1nc2ccc(C[OH2+])cc2[nH]1", "atom": "O", "proton_affinity_kj_per_mol": 783}

**CC(C)(C)CNS(=O)(=O)c1cccc(C(N)=O)c1**

{"ion_formed": "CC(C)(C)CNS(=O)(=O)c1cccc(C(N)=[OH+])c1", "atom": "O", "proton_affinity_kj_per_mol": 876}
{"ion_formed": "CC(C)(C)CNS(=O)(=[OH+])c1cccc(C(N)=O)c1", "atom": "O", "proton_affinity_kj_per_mol": 834}